**Calculated bond dissociation enthalpy by substituent (gas phase, 298.15 K, from a machine-learned potential, ±2 kJ/mol)**

{"substituent": "phenyl", "molecule": "O=Cc1ccc2nc(-c3ccccc3)[nH]c2c1", "product": "O=Cc1c[c]c2nc(-c3ccccc3)[nH]c2c1 + [H]", "bond_dissociation_enthalpy_kj_per_mol": 481}
{"substituent": "isopropyl", "molecule": "CC(C)c1nc2ccc(C=O)cc2[nH]1", "product": "CC(C)c1nc2[c]cc(C=O)cc2[nH]1 + [H]", "bond_dissociation_enthalpy_kj_per_mol": 480}
{"substituent": "bromo", "molecule": "O=Cc1ccc2nc(Br)[nH]c2c1", "product": "O=Cc1c[c]c2nc(Br)[nH]c2c1 + [H]", "bond_dissociation_enthalpy_kj_per_mol": 482}
{"substituent": "cyano", "molecule": "N#Cc1nc2ccc(C=O)cc2[nH]1", "product": "N#Cc1nc2[c]cc(C=O)cc2[nH]1 + [H]", "bond_dissociation_enthalpy_kj_per_mol": 483}
{"substituent": "tert-butyl", "molecule": "CC(C)(C)c1nc2ccc(C=O)cc2[nH]1", "product": "CC(C)(C)c1nc2[c]cc(C=O)cc2[nH]1 + [H]", "bond_dissociation_enthalpy_kj_per_mol": 480}
{"substituent": "fluoro", "molecule": "O=Cc1ccc2nc(F)[nH]c2c1", "product": "O=Cc1c[c]c2nc(F)[nH]c2c1 + [H]", "bond_dissociation_enthalpy_kj_per_mol": 482}
{"substituent": "ethynyl", "molecule": "C#Cc1nc2ccc(C=O)cc2[nH]1", "product": "C#Cc1nc2[c]cc(C=O)cc2[nH]1 + [H]", "bond_dissociation_enthalpy_kj_per_mol": 482}
{"substituent": "hydroxymethyl", "molecule": "O=Cc1ccc2nc(CO)[nH]c2c1", "product": "O=Cc1c[c]c2nc(CO)[nH]c2c1 + [H]", "bond_dissociation_enthalpy_kj_per_mol": 480}
{"substituent": "carbamoyl", "molecule": "NC(=O)c1nc2ccc(C=O)cc2[nH]1", "product": "NC(=O)c1nc2[c]cc(C=O)cc2[nH]1 + [H]", "bond_dissociation_enthalpy_kj_per_mol": 481}
{"substituent": "ethyl", "molecule": "CCc1nc2ccc(C=O)cc2[nH]1", "product": "CCc1nc2[c]cc(C=O)cc2[nH]1 + [H]", "bond_dissociation_enthalpy_kj_per_mol": 480}
{"substituent": "vinyl", "molecule": "C=Cc1nc2ccc(C=O)cc2[nH]1", "product": "C=Cc1nc2[c]cc(C=O)cc2[nH]1 + [H]", "bond_dissociation_enthalpy_kj_per_mol": 481}
{"substituent": "methoxy", "molecule": "COc1nc2ccc(C=O)cc2[nH]1", "product": "COc1nc2[c]cc(C=O)cc2[nH]1 + [H]", "bond_dissociation_enthalpy_kj_per_mol": 481}
{"substituent": "hydroxy", "molecule": "O=Cc1ccc2nc(O)[nH]c2c1", "product": "O=Cc1c[c]c2nc(O)[nH]c2c1 + [H]", "bond_dissociation_enthalpy_kj_per_mol": 481}
{"substituent": "amino", "molecule": "Nc1nc2ccc(C=O)cc2[nH]1", "product": "Nc1nc2[c]cc(C=O)cc2[nH]1 + [H]", "bond_dissociation_enthalpy_kj_per_mol": 481}
{"substituent": "benzyl", "molecule": "O=Cc1ccc2nc(Cc3ccccc3)[nH]c2c1", "product": "O=Cc1c[c]c2nc(Cc3ccccc3)[nH]c2c1 + [H]", "bond_dissociation_enthalpy_kj_per_mol": 480}
{"substituent": "methylsulfonyl", "molecule": "CS(=O)(=O)c1nc2ccc(C=O)cc2[nH]1", "product": "CS(=O)(=O)c1nc2[c]cc(C=O)cc2[nH]1 + [H]", "bond_dissociation_enthalpy_kj_per_mol": 482}
{"substituent": "chloro", "molecule": "O=Cc1ccc2nc(Cl)[nH]c2c1", "product": "O=Cc1c[c]c2nc(Cl)[nH]c2c1 + [H]", "bond_dissociation_enthalpy_kj_per_mol": 482}
{"substituent": "methoxycarbonyl", "molecule": "COC(=O)c1nc2ccc(C=O)cc2[nH]1", "product": "COC(=O)c1nc2[c]cc(C=O)cc2[nH]1 + [H]", "bond_dissociation_enthalpy_kj_per_mol": 482}
{"substituent": "trifluoromethyl", "molecule": "O=Cc1ccc2nc(C(F)(F)F)[nH]c2c1", "product": "O=Cc1c[c]c2nc(C(F)(F)F)[nH]c2c1 + [H]", "bond_dissociation_enthalpy_kj_per_mol": 483}
{"substituent": "acetamido", "molecule": "CC(=O)Nc1nc2ccc(C=O)cc2[nH]1", "product": "CC(=O)Nc1nc2[c]cc(C=O)cc2[nH]1 + [H]", "bond_dissociation_enthalpy_kj_per_mol": 481}

{"substituent": "formyl", "molecule": "Cc1cccc(C(=O)OCC=O)c1", "product": "Cc1c[c]ccc1 + O=[C]OCC=O", "bond_dissociation_enthalpy_kj_per_mol": 457}
{"substituent": "H", "molecule": "COC(=O)c1cccc(C)c1", "product": "CO[C]=O + Cc1c[c]ccc1", "bond_dissociation_enthalpy_kj_per_mol": 451}
{"substituent": "hydroxy", "molecule": "Cc1cccc(C(=O)OCO)c1", "product": "Cc1c[c]ccc1 + O=[C]OCO", "bond_dissociation_enthalpy_kj_per_mol": 455}
{"substituent": "ethyl", "molecule": "CCCOC(=O)c1cccc(C)c1", "product": "CCCO[C]=O + Cc1c[c]ccc1", "bond_dissociation_enthalpy_kj_per_mol": 449}
{"substituent": "cyano", "molecule": "Cc1cccc(C(=O)OCC#N)c1", "product": "Cc1c[c]ccc1 + N#CCO[C]=O", "bond_dissociation_enthalpy_kj_per_mol": 460}
{"substituent": "methylthio", "molecule": "CSCOC(=O)c1cccc(C)c1", "product": "CSCO[C]=O + Cc1c[c]ccc1", "bond_dissociation_enthalpy_kj_per_mol": 450}
{"substituent": "amino", "molecule": "Cc1cccc(C(=O)OCN)c1", "product": "Cc1c[c]ccc1 + NCO[C]=O", "bond_dissociation_enthalpy_kj_per_mol": 445}
{"substituent": "methylsulfonyl", "molecule": "Cc1cccc(C(=O)OCS(C)(=O)=O)c1", "product": "Cc1c[c]ccc1 + CS(=O)(=O)CO[C]=O", "bond_dissociation_enthalpy_kj_per_mol": 459}
{"substituent": "fluoro", "molecule": "Cc1cccc(C(=O)OCF)c1", "product": "Cc1c[c]ccc1 + O=[C]OCF", "bond_dissociation_enthalpy_kj_per_mol": 451}
{"substituent": "trifluoromethyl", "molecule": "Cc1cccc(C(=O)OCC(F)(F)F)c1", "product": "Cc1c[c]ccc1 + O=[C]OCC(F)(F)F", "bond_dissociation_enthalpy_kj_per_mol": 459}
{"substituent": "carbamoyl", "molecule": "Cc1cccc(C(=O)OCC(N)=O)c1", "product": "Cc1c[c]ccc1 + NC(=O)CO[C]=O", "bond_dissociation_enthalpy_kj_per_mol": 452}
{"substituent": "hydroxymethyl", "molecule": "Cc1cccc(C(=O)OCCO)c1", "product": "Cc1c[c]ccc1 + O=[C]OCCO", "bond_dissociation_enthalpy_kj_per_mol": 452}
{"substituent": "cyclopropyl", "molecule": "Cc1cccc(C(=O)OCC2CC2)c1", "product": "Cc1c[c]ccc1 + O=[C]OCC1CC1", "bond_dissociation_enthalpy_kj_per_mol": 449}
{"substituent": "tert-butyl", "molecule": "Cc1cccc(C(=O)OCC(C)(C)C)c1", "product": "Cc1c[c]ccc1 + CC(C)(C)CO[C]=O", "bond_dissociation_enthalpy_kj_per_mol": 450}
{"substituent": "acetamido", "molecule": "CC(=O)NCOC(=O)c1cccc(C)c1", "product": "CC(=O)NCO[C]=O + Cc1c[c]ccc1", "bond_dissociation_enthalpy_kj_per_mol": 454}
{"substituent": "aminomethyl", "molecule": "Cc1cccc(C(=O)OCCN)c1", "product": "Cc1c[c]ccc1 + NCCO[C]=O", "bond_dissociation_enthalpy_kj_per_mol": 449}
{"substituent": "methoxy", "molecule": "COCOC(=O)c1cccc(C)c1", "product": "COCO[C]=O + Cc1c[c]ccc1", "bond_dissociation_enthalpy_kj_per_mol": 446}
{"substituent": "ethynyl", "molecule": "C#CCOC(=O)c1cccc(C)c1", "product": "C#CCO[C]=O + Cc1c[c]ccc1", "bond_dissociation_enthalpy_kj_per_mol": 453}
{"substituent": "phenyl", "molecule": "Cc1cccc(C(=O)OCc2ccccc2)c1", "product": "Cc1c[c]ccc1 + O=[C]OCc1ccccc1", "bond_dissociation_enthalpy_kj_per_mol": 449}
{"substituent": "acetyl", "molecule": "CC(=O)COC(=O)c1cccc(C)c1", "product": "CC(=O)CO[C]=O + Cc1c[c]ccc1", "bond_dissociation_enthalpy_kj_per_mol": 456}

{"substituent": "isopropyl", "molecule": "CC(C)COC(=O)C(O)C=O", "product": "CC(C)COC(=O)[C](O)C=O + [H]", "bond_dissociation_enthalpy_kj_per_mol": 320}
{"substituent": "nitro", "molecule": "O=CC(O)C(=O)OC[N+](=O)[O-]", "product": "O=C[C](O)C(=O)OC[N+](=O)[O-] + [H]", "bond_dissociation_enthalpy_kj_per_mol": 320}
{"substituent": "phenyl", "molecule": "O=CC(O)C(=O)OCc1ccccc1", "product": "O=C[C](O)C(=O)OCc1ccccc1 + [H]", "bond_dissociation_enthalpy_kj_per_mol": 319}
{"substituent": "ethynyl", "molecule": "C#CCOC(=O)C(O)C=O", "product": "C#CCOC(=O)[C](O)C=O + [H]", "bond_dissociation_enthalpy_kj_per_mol": 318}
{"substituent": "tert-butyl", "molecule": "CC(C)(C)COC(=O)C(O)C=O", "product": "CC(C)(C)COC(=O)[C](O)C=O + [H]", "bond_dissociation_enthalpy_kj_per_mol": 319}
{"substituent": "hydroxymethyl", "molecule": "O=CC(O)C(=O)OCCO", "product": "O=C[C](O)C(=O)OCCO + [H]", "bond_dissociation_enthalpy_kj_per_mol": 326}
{"substituent": "cyano", "molecule": "N#CCOC(=O)C(O)C=O", "product": "N#CCOC(=O)[C](O)C=O + [H]", "bond_dissociation_enthalpy_kj_per_mol": 318}
{"substituent": "acetoxy", "molecule": "CC(=O)OCOC(=O)C(O)C=O", "product": "CC(=O)OCOC(=O)[C](O)C=O + [H]", "bond_dissociation_enthalpy_kj_per_mol": 324}
{"substituent": "bromo", "molecule": "O=CC(O)C(=O)OCBr", "product": "O=C[C](O)C(=O)OCBr + [H]", "bond_dissociation_enthalpy_kj_per_mol": 317}
{"substituent": "acetamido", "molecule": "CC(=O)NCOC(=O)C(O)C=O", "product": "CC(=O)NCOC(=O)[C](O)C=O + [H]", "bond_dissociation_enthalpy_kj_per_mol": 316}
{"substituent": "ethyl", "molecule": "CCCOC(=O)C(O)C=O", "product": "CCCOC(=O)[C](O)C=O + [H]", "bond_dissociation_enthalpy_kj_per_mol": 319}
{"substituent": "fluoro", "molecule": "O=CC(O)C(=O)OCF", "product": "O=C[C](O)C(=O)OCF + [H]", "bond_dissociation_enthalpy_kj_per_mol": 317}
{"substituent": "H", "molecule": "COC(=O)C(O)C=O", "product": "COC(=O)[C](O)C=O + [H]", "bond_dissociation_enthalpy_kj_per_mol": 317}
{"substituent": "amino", "molecule": "NCOC(=O)C(O)C=O", "product": "NCOC(=O)[C](O)C=O + [H]", "bond_dissociation_enthalpy_kj_per_mol": 318}
{"substituent": "mercapto", "molecule": "O=CC(O)C(=O)OCS", "product": "O=C[C](O)C(=O)OCS + [H]", "bond_dissociation_enthalpy_kj_per_mol": 317}
{"substituent": "methylthio", "molecule": "CSCOC(=O)C(O)C=O", "product": "CSCOC(=O)[C](O)C=O + [H]", "bond_dissociation_enthalpy_kj_per_mol": 318}
{"substituent": "formyl", "molecule": "O=CCOC(=O)C(O)C=O", "product": "O=CCOC(=O)[C](O)C=O + [H]", "bond_dissociation_enthalpy_kj_per_mol": 321}
{"substituent": "carboxy", "molecule": "O=CC(O)C(=O)OCC(=O)O", "product": "O=C[C](O)C(=O)OCC(=O)O + [H]", "bond_dissociation_enthalpy_kj_per_mol": 318}
{"substituent": "methylsulfonyl", "molecule": "CS(=O)(=O)COC(=O)C(O)C=O", "product": "CS(=O)(=O)COC(=O)[C](O)C=O + [H]", "bond_dissociation_enthalpy_kj_per_mol": 324}
{"substituent": "carbamoyl", "molecule": "NC(=O)COC(=O)C(O)C=O", "product": "NC(=O)COC(=O)[C](O)C=O + [H]", "bond_dissociation_enthalpy_kj_per_mol": 325}